Geometry, calculated (gas phase, Å, at the energy minimum)

CC[C@H]1CCC[C@@H](OC(C)=O)C1, C10H18O2

Rotational constants (GHz): 1.304, 0.572, 0.431

30
CC[C@H]1CCC[C@@H](OC(C)=O)C1 C10H18O2
C -0.5235 2.6838 -2.0126
C 0.8123 2.1479 -1.5158
C 0.7840 0.6774 -1.1086
C 2.1866 0.1780 -0.7705
C 2.1840 -1.2878 -0.3518
C 1.2432 -1.5189 0.8261
C -0.1473 -1.0353 0.4773
O -0.9654 -1.2269 1.6521
C -2.2888 -1.3378 1.4445
C -3.0192 -1.5083 2.7436
O -2.8060 -1.3039 0.3565
C -0.1542 0.4271 0.0719
H -0.4265 3.7115 -2.3600
H -0.8949 2.0838 -2.8441
H -1.2811 2.6714 -1.2308
H 1.1573 2.7405 -0.6631
H 1.5628 2.2722 -2.3004
H 0.4141 0.0965 -1.9633
H 2.8461 0.3258 -1.6282
H 2.5873 0.7876 0.0468
H 3.1920 -1.6120 -0.0917
H 1.8630 -1.9023 -1.1978
H 1.5973 -0.9644 1.6991
H 1.2075 -2.5736 1.0999
H -0.5705 -1.6385 -0.3275
H -4.0800 -1.6171 2.5492
H -2.8413 -0.6410 3.3761
H -2.6395 -2.3825 3.2678
H -1.1742 0.7205 -0.1722
H 0.1749 1.0263 0.9277

C=C(Cl)[C@H]1CN(/C=N\O)CC[C@H]1NC(=O)N(C)[C@H]1CCC[C@H](C)C1, C17H29ClN4O2

Rotational constants (GHz): 0.430, 0.097, 0.087

53
C=C(Cl)[C@H]1CN(/C=N\O)CC[C@H]1NC(=O)N(C)[C@H]1CCC[C@H](C)C1 C17H29ClN4O2
C 1.3346 3.6257 -0.0045
C 2.0878 3.2815 1.0380
Cl 2.6077 4.5369 2.1327
C 2.6347 1.9168 1.3641
C 2.3842 1.5092 2.8192
N 3.0732 0.2513 3.0915
C 3.3493 -0.1160 4.3912
N 3.8170 0.5539 5.3801
O 4.0852 1.8998 5.0449
C 2.6234 -0.8409 2.2301
C 2.8561 -0.4870 0.7734
C 2.1597 0.8223 0.4059
N 0.7118 0.6602 0.4989
C 0.0514 0.1090 -0.5820
O 0.6708 -0.4314 -1.4901
N -1.3144 0.2046 -0.5423
C -1.9716 0.6442 0.6766
C -2.1197 -0.4983 -1.5522
C -1.8736 0.0004 -2.9736
C -2.8188 -0.7047 -3.9430
C -2.6516 -2.2197 -3.8620
C -2.8763 -2.7551 -2.4452
C -4.3452 -2.6920 -2.0336
C -1.9644 -2.0169 -1.4597
H 1.0128 2.8827 -0.7189
H 1.0485 4.6534 -0.1657
H 3.7217 1.9807 1.2529
H 2.7559 2.2694 3.4914
H 1.3057 1.3931 2.9995
H 3.2084 -1.1645 4.6259
H 4.4497 2.2325 5.8669
H 3.1859 -1.7361 2.4883
H 1.5576 -1.0467 2.3921
H 3.9273 -0.3810 0.5918
H 2.4751 -1.2756 0.1266
H 2.4239 1.0827 -0.6207
H 0.2226 1.3657 1.0211
H -3.0422 0.5036 0.5655
H -1.8037 1.7071 0.8678
H -1.6402 0.0760 1.5484
H -3.1514 -0.2415 -1.3032
H -2.0221 1.0817 -3.0053
H -0.8396 -0.2014 -3.2477
H -2.6226 -0.3644 -4.9605
H -3.8533 -0.4302 -3.7190
H -1.6351 -2.4732 -4.1754
H -3.3338 -2.7153 -4.5562
H -2.5835 -3.8083 -2.4340
H -4.4827 -3.0991 -1.0311
H -4.7317 -1.6729 -2.0317
H -4.9621 -3.2729 -2.7196
H -2.1801 -2.3406 -0.4372
H -0.9223 -2.2590 -1.6703

N#CCSCc1ccco1, C7H7NOS

Rotational constants (GHz): 1.930, 0.849, 0.679

17
N#CCSCc1ccco1 C7H7NOS
N -1.7084 -0.7382 -2.7989
C -1.4667 -1.2760 -1.8038
C -1.0995 -1.8922 -0.5333
S 0.6701 -2.2564 -0.4415
C 1.3177 -0.5852 -0.7650
C 0.8089 0.4381 0.1705
C -0.1252 1.4151 0.0349
C -0.2230 2.0557 1.3127
C 0.6550 1.4136 2.1193
O 1.2935 0.4212 1.4426
H -1.6171 -2.8413 -0.4140
H -1.3907 -1.2254 0.2769
H 1.0684 -0.3008 -1.7855
H 2.3982 -0.6927 -0.6843
H -0.6673 1.6460 -0.8658
H -0.8548 2.8805 1.5882
H 0.9407 1.5378 3.1470

O=[N+]([O-])[C@]1(Br)CC[C@H]1OC(F)(F)F, C5H5BrF3NO3

Rotational constants (GHz): 0.864, 0.477, 0.438

18
O=[N+]([O-])[C@]1(Br)CC[C@H]1OC(F)(F)F C5H5BrF3NO3
O -2.3505 -0.3814 0.4690
N -1.9456 -0.2518 -0.6736
O -2.5991 -0.3913 -1.6910
C -0.4861 0.0594 -0.8597
Br -0.3358 1.8138 -1.6065
C 0.2980 -1.0087 -1.6357
C 1.4511 -0.8153 -0.6228
C 0.4426 -0.1963 0.3471
O 0.9571 0.8863 1.0862
C 0.2220 1.3178 2.1333
F 0.9255 2.2406 2.7602
F -0.0541 0.3362 2.9936
F -0.9367 1.8507 1.7565
H -0.1884 -1.9778 -1.5362
H 0.4869 -0.7938 -2.6807
H 1.9803 -1.6971 -0.2789
H 2.1543 -0.0587 -0.9622
H -0.0217 -0.9325 1.0013

O=[N+]([O-])[C@]1(Br)CC[C@@H]1OC(F)(F)F, C5H5BrF3NO3

Rotational constants (GHz): 0.832, 0.470, 0.414

18
O=[N+]([O-])[C@]1(Br)CC[C@@H]1OC(F)(F)F C5H5BrF3NO3
O 0.0582 -1.9863 1.6203
N -0.7532 -1.5221 0.8344
O -1.9397 -1.3771 1.0371
C -0.2008 -0.9969 -0.4782
Br -1.4275 -1.3827 -1.8893
C 1.2738 -1.3616 -0.6899
C 1.6679 -0.0310 -0.0071
C 0.2470 0.4776 -0.2636
O -0.3311 1.1829 0.8130
C -1.2903 2.0734 0.4793
F -1.7955 2.5641 1.5894
F -0.7939 3.0812 -0.2458
F -2.2647 1.5229 -0.2403
H 1.5975 -2.2825 -0.2198
H 1.4970 -1.3714 -1.7529
H 2.4721 0.5492 -0.4470
H 1.8319 -0.1669 1.0580
H 0.1513 1.0272 -1.1978